Deprotonation enthalpies, computed (gas phase, 298.15 K, ±0.5 kcal/mol)

FC(F)C1CCCN1:

{"ion_formed": "FC(F)C1CCC[N-]1", "atom": "N", "deprotonation_enthalpy_kcal_per_mol": 380.7}

FC(F)C1CCNC1:

{"ion_formed": "FC(F)C1CC[N-]C1", "atom": "N", "deprotonation_enthalpy_kcal_per_mol": 381.4}

FC(F)C1CCON1:

{"ion_formed": "FC(F)C1CCO[N-]1", "atom": "N", "deprotonation_enthalpy_kcal_per_mol": 374.3}

FC(F)C1NCCCN1:

{"ion_formed": "FC(F)C1[N-]CCCN1", "atom": "N", "deprotonation_enthalpy_kcal_per_mol": 378.2}